Calculated positions (pm), molecules relaxed and distorted. Atoms in the order of the SMILES, hydrogens last

# C=C[C@@H](C(=C)C)[S@](C)=O

Relaxed:
atom x y z
C1 23.9 240.0 52.6
C2 32.6 127.0 -17.3
C3 -17.9 -4.4 32.3
C4 -129.3 -63.3 -50.6
C5 -235.2 -117.6 9.9
C6 -115.0 -59.1 -199.9
S7 119.8 -128.2 35.8
C8 223.1 -42.8 155.4
O9 190.7 -119.9 -94.3
H10 61.9 333.2 13.3
H11 -22.6 242.4 150.4
H12 80.0 126.2 -114.6
H13 -50.2 3.0 136.5
H14 -315.4 -161.8 -47.5
H15 -244.1 -119.1 117.7
H16 -116.8 43.9 -235.8
H17 -196.5 -113.3 -247.4
H18 -19.9 -102.5 -230.8
H19 249.1 55.6 117.0
H20 312.1 -103.9 167.4
H21 169.9 -35.2 250.1

412 zJ higher:
atom x y z
C1 23.9 240.0 52.6
C2 18.5 127.1 12.0
C3 -17.9 -4.4 32.3
C4 -129.3 -63.3 -50.6
C5 -235.2 -117.6 9.9
C6 -115.0 -59.1 -199.9
S7 119.8 -128.2 35.8
C8 223.1 -42.8 155.4
O9 190.7 -119.9 -94.3
H10 61.9 333.2 13.3
H11 -22.6 242.4 150.4
H12 80.0 126.2 -114.6
H13 -50.2 3.0 136.5
H14 -315.4 -161.8 -47.5
H15 -244.1 -119.1 117.7
H16 -116.8 43.9 -235.8
H17 -196.5 -113.3 -247.4
H18 -19.9 -102.5 -230.8
H19 249.1 55.6 117.0
H20 312.1 -103.9 167.4
H21 169.9 -35.2 250.1

# C#C[C@@H](C=O)/C=C\OC

499 zJ higher:
atom x y z
C1 183.3 115.9 -293.0
C2 114.4 108.2 -203.0
C3 40.0 79.5 -81.1
C4 -66.9 203.2 -65.9
O5 -76.8 306.2 -129.8
C6 -28.8 -30.0 -84.0
C7 -63.5 -100.6 42.1
O8 -21.1 -58.2 152.3
C9 -34.7 -167.1 258.7
H10 254.4 146.4 -378.2
H11 96.2 100.5 10.2
H12 -128.7 189.3 33.0
H13 -74.4 -66.3 -175.2
H14 -124.6 -205.1 25.4
H15 11.2 -138.8 352.8
H16 -130.3 -205.6 264.0
H17 28.7 -260.2 240.1

Relaxed:
atom x y z
C1 189.9 123.7 -290.2
C2 121.7 109.8 -191.9
C3 38.1 91.8 -73.9
C4 -62.5 205.0 -54.9
O5 -78.3 297.5 -129.8
C6 -39.0 -37.8 -77.0
C7 -63.6 -109.5 32.5
O8 -19.8 -70.1 154.9
C9 -27.3 -171.2 254.3
H10 250.0 136.8 -376.8
H11 100.2 91.7 16.2
H12 -123.5 193.0 36.3
H13 -79.2 -71.1 -171.4
H14 -120.4 -201.8 29.4
H15 7.1 -126.3 346.9
H16 -130.0 -205.8 266.7
H17 36.8 -255.5 228.7